**Calculated effects of one substituent (gas phase, 298.15 K, machine-learned potential, ±0.5 kcal/mol)**

Bond dissociation enthalpy

| substituent | molecule | product | bond dissociation enthalpy (kcal/mol) |
| --- | --- | --- | --- |
| 2-hydroxyethyl | NC(CCO)C[N+](=O)[O-] | [NH]C(CCO)C[N+](=O)[O-] + [H] | 100.7 |
| H | NCC[N+](=O)[O-] | [NH]CC[N+](=O)[O-] + [H] | 101.0 |
| difluoromethyl | NC(C[N+](=O)[O-])C(F)F | [NH]C(C[N+](=O)[O-])C(F)F + [H] | 103.7 |
| chloromethyl | NC(CCl)C[N+](=O)[O-] | [NH]C(CCl)C[N+](=O)[O-] + [H] | 103.5 |
| 4-methylphenyl | Cc1ccc(C(N)C[N+](=O)[O-])cc1 | Cc1ccc(C([NH])C[N+](=O)[O-])cc1 + [H] | 102.6 |
| aminomethyl | NCC(N)C[N+](=O)[O-] | [NH]C(CN)C[N+](=O)[O-] + [H] | 101.6 |
| benzyl | NC(Cc1ccccc1)C[N+](=O)[O-] | [NH]C(Cc1ccccc1)C[N+](=O)[O-] + [H] | 102.4 |
| isopropyl | CC(C)C(N)C[N+](=O)[O-] | CC(C)C([NH])C[N+](=O)[O-] + [H] | 101.0 |
| phenyl | NC(C[N+](=O)[O-])c1ccccc1 | [NH]C(C[N+](=O)[O-])c1ccccc1 + [H] | 101.4 |

Proton affinity

| substituent | molecule | product | proton affinity (kcal/mol) |
| --- | --- | --- | --- |
| methylsulfinyl | CS(=O)C1=NCCO1 | CS(=O)C1=[NH+]CCO1 | 220.7 |
| 4-cyanophenyl | N#Cc1ccc(C2=NCCO2)cc1 | N#Cc1ccc(C2=[NH+]CCO2)cc1 | 220.0 |
| propynyl | CC#CC1=NCCO1 | CC#CC1=[NH+]CCO1 | 226.6 |
| 4-nitrophenyl | O=[N+]([O-])c1ccc(C2=NCCO2)cc1 | O=[N+]([O-])c1ccc(C2=[NH+]CCO2)cc1 | 219.2 |
| trimethylsilyl | C[Si](C)(C)C1=NCCO1 | C[Si](C)(C)C1=[NH+]CCO1 | 232.2 |
| 2-oxopropyl | CC(=O)CC1=NCCO1 | CC(=O)CC1=[NH+]CCO1 | 230.3 |
| ethynyl | C#CC1=NCCO1 | C#CC1=[NH+]CCO1 | 220.1 |
| acetoxy | CC(=O)OC1=NCCO1 | CC(=O)OC1=[NH+]CCO1 | 226.9 |
| bromo | BrC1=NCCO1 | BrC1=[NH+]CCO1 | 215.9 |
| methylthio | CSC1=NCCO1 | CSC1=[NH+]CCO1 | 225.9 |
| methylsulfonyl | CS(=O)(=O)C1=NCCO1 | CS(=O)(=O)C1=[NH+]CCO1 | 212.4 |
| benzyl | c1ccc(CC2=NCCO2)cc1 | c1ccc(CC2=[NH+]CCO2)cc1 | 230.5 |
| allyl | C=CCC1=NCCO1 | C=CCC1=[NH+]CCO1 | 227.8 |
| phenoxy | c1ccc(OC2=NCCO2)cc1 | c1ccc(OC2=[NH+]CCO2)cc1 | 229.0 |
| 2-hydroxyethyl | OCCC1=NCCO1 | OCCC1=[NH+]CCO1 | 228.9 |
| isopropenyl | C=C(C)C1=NCCO1 | C=C(C)C1=[NH+]CCO1 | 228.9 |
| acetyl | CC(=O)C1=NCCO1 | CC(=O)C1=[NH+]CCO1 | 219.0 |
| vinyl | C=CC1=NCCO1 | C=CC1=[NH+]CCO1 | 225.2 |
| cyclobutyl | C1CC(C2=NCCO2)C1 | C1CC(C2=[NH+]CCO2)C1 | 228.7 |
| chloro | ClC1=NCCO1 | ClC1=[NH+]CCO1 | 214.6 |
| hydroxy | OC1=NCCO1 | OC1=[NH+]CCO1 | 221.9 |
| 4-methylphenyl | Cc1ccc(C2=NCCO2)cc1 | Cc1ccc(C2=[NH+]CCO2)cc1 | 231.0 |
| isopropyl | CC(C)C1=NCCO1 | CC(C)C1=[NH+]CCO1 | 228.1 |
| 4-fluorophenyl | Fc1ccc(C2=NCCO2)cc1 | Fc1ccc(C2=[NH+]CCO2)cc1 | 226.3 |
| difluoromethyl | FC(F)C1=NCCO1 | FC(F)C1=[NH+]CCO1 | 212.4 |
| nitro | O=[N+]([O-])C1=NCCO1 | O=[N+]([O-])C1=[NH+]CCO1 | 203.1 |
| tert-butyl | CC(C)(C)C1=NCCO1 | CC(C)(C)C1=[NH+]CCO1 | 229.2 |
| dimethylamino | CN(C)C1=NCCO1 | CN(C)C1=[NH+]CCO1 | 238.3 |
| cyanomethyl | N#CCC1=NCCO1 | N#CCC1=[NH+]CCO1 | 216.0 |
| 2-thienyl | c1csc(C2=NCCO2)c1 | c1csc(C2=[NH+]CCO2)c1 | 228.4 |
| trifluoromethoxy | FC(F)(F)OC1=NCCO1 | FC(F)(F)OC1=[NH+]CCO1 | 213.9 |
| cyclopropyl | C1COC(C2CC2)=N1 | C1COC(C2CC2)=[NH+]1 | 228.0 |
| 4-pyridyl | c1cc(C2=NCCO2)ccn1 | c1cc(C2=[NH+]CCO2)ccn1 | 221.1 |
| 4-methoxyphenyl | COc1ccc(C2=NCCO2)cc1 | COc1ccc(C2=[NH+]CCO2)cc1 | 233.4 |
| 4-aminophenyl | Nc1ccc(C2=NCCO2)cc1 | Nc1ccc(C2=[NH+]CCO2)cc1 | 237.0 |
| fluoromethyl | FCC1=NCCO1 | FCC1=[NH+]CCO1 | 220.8 |
| 4-(trifluoromethyl)phenyl | FC(F)(F)c1ccc(C2=NCCO2)cc1 | FC(F)(F)c1ccc(C2=[NH+]CCO2)cc1 | 222.3 |
| amino | NC1=NCCO1 | NC1=[NH+]CCO1 | 230.8 |
| methoxycarbonyl | COC(=O)C1=NCCO1 | COC(=O)C1=[NH+]CCO1 | 220.8 |
| dihydroxyboryl | OB(O)C1=NCCO1 | OB(O)C1=[NH+]CCO1 | 224.2 |